Conformers, calculated (isolated molecules, atoms numbered as in the SMILES, hydrogens last, from a machine-learned potential, ±0.4 kJ/mol)

**C=CCCSCC(=O)OC**

{"conformer": "1", "shape": "C1-C2-C3-C4 -111°; C2-C3-C4-S5 -178°; C3-C4-S5-C6 -96°; C4-S5-C6-C7 63°; S5-C6-C7-O8 -95°", "relative_energy_kj_per_mol": 0.00}
{"conformer": "2", "shape": "C1-C2-C3-C4 -118°; C2-C3-C4-S5 -66°; C3-C4-S5-C6 -178°; C4-S5-C6-C7 72°; S5-C6-C7-O8 -85°", "relative_energy_kj_per_mol": 0.40}
{"conformer": "3", "shape": "C1-C2-C3-C4 -111°; C2-C3-C4-S5 -59°; C3-C4-S5-C6 95°; C4-S5-C6-C7 73°; S5-C6-C7-O8 -85°", "relative_energy_kj_per_mol": 0.85}
{"conformer": "4", "shape": "C1-C2-C3-C4 -117°; C2-C3-C4-S5 -180°; C3-C4-S5-C6 69°; C4-S5-C6-C7 66°; S5-C6-C7-O8 -10°", "relative_energy_kj_per_mol": 2.76}
{"conformer": "5", "shape": "C1-C2-C3-C4 -117°; C2-C3-C4-S5 -179°; C3-C4-S5-C6 -177°; C4-S5-C6-C7 -69°; S5-C6-C7-O8 7°", "relative_energy_kj_per_mol": 2.97}

**CS(=O)(=O)/C=C/C=C/C=C\C(F)F**

{"conformer": "1", "shape": "C1-S2-C5-C6 112°; C5-C6-C7-C8 180°; C7-C8-C9-C10 180°; C9-C10-C11-F12 123°", "relative_energy_kj_per_mol": 0.00}
{"conformer": "2", "shape": "C1-S2-C5-C6 -113°; C5-C6-C7-C8 179°; C7-C8-C9-C10 -39°; C9-C10-C11-F12 96°", "relative_energy_kj_per_mol": 7.42}
{"conformer": "3", "shape": "C1-S2-C5-C6 114°; C5-C6-C7-C8 -29°; C7-C8-C9-C10 180°; C9-C10-C11-F12 -126°", "relative_energy_kj_per_mol": 12.05}

**CS(=O)(=O)/C=C/C=C\C=C/C(F)F**

{"conformer": "1", "shape": "C1-S2-C5-C6 115°; C5-C6-C7-C8 -179°; C7-C8-C9-C10 -179°; C9-C10-C11-F12 121°", "relative_energy_kj_per_mol": 0.00}
{"conformer": "2", "shape": "C1-S2-C5-C6 100°; C5-C6-C7-C8 168°; C7-C8-C9-C10 -55°; C9-C10-C11-F12 -127°", "relative_energy_kj_per_mol": 5.67}

**CS(=O)(=O)/C=C/C=C\C=C\C(F)F**

{"conformer": "1", "shape": "C1-S2-C5-C6 -114°; C5-C6-C7-C8 179°; C7-C8-C9-C10 179°; C9-C10-C11-F12 119°", "relative_energy_kj_per_mol": 0.00}
{"conformer": "2", "shape": "C1-S2-C5-C6 114°; C5-C6-C7-C8 -179°; C7-C8-C9-C10 179°; C9-C10-C11-F12 -8°", "relative_energy_kj_per_mol": 2.41}
{"conformer": "3", "shape": "C1-S2-C5-C6 116°; C5-C6-C7-C8 -41°; C7-C8-C9-C10 172°; C9-C10-C11-F12 -125°", "relative_energy_kj_per_mol": 11.49}
{"conformer": "4", "shape": "C1-S2-C5-C6 -113°; C5-C6-C7-C8 -41°; C7-C8-C9-C10 174°; C9-C10-C11-F12 -5°", "relative_energy_kj_per_mol": 14.56}